Geometry, computed (gas phase, Å, at the energy minimum):

23
C5H12NO4P
O 1.460 -1.053 -0.136
H 1.384 2.561 -1.953
H 2.296 1.329 -1.076
H -0.594 -2.307 -1.193
N -0.947 -2.534 0.850
P 0.085 0.552 -1.691
C 0.808 0.393 1.969
H -1.874 -1.263 -0.495
H -2.331 0.870 -1.493
C -0.876 -1.665 -0.362
H -1.500 2.334 -1.990
C 1.321 1.802 -1.174
C 0.159 -0.558 -0.166
C -1.450 1.483 -1.311
H 1.447 -1.853 0.410
H 0.335 1.005 2.731
H -1.458 1.837 -0.282
H 1.203 -0.511 2.432
O -0.224 0.092 1.038
O 0.120 -2.965 1.290
H 1.627 0.943 1.512
O -2.036 -2.774 1.325
H 1.046 2.283 -0.236

Structure: CO[C@@](O)(C[N+](=O)[O-])P(C)C

28
C10H10F3NO4
F 3.988 2.398 -1.528
C 2.423 -0.257 -0.575
O -2.055 -0.372 1.081
H -2.206 -0.369 3.088
O -4.411 0.018 -1.289
C 1.182 -0.881 -0.501
C 2.545 1.080 -0.224
N -3.522 -0.799 -1.172
C 0.198 1.178 0.273
H -1.510 -1.864 2.420
H 1.538 2.841 0.481
O -3.692 -2.008 -1.026
H -0.668 1.725 0.620
H -0.529 -0.383 2.497
C 0.067 -0.166 -0.077
C -1.308 -0.811 -0.025
F 4.893 0.918 -0.256
H -2.164 0.770 -1.246
H 1.077 -1.923 -0.759
C 1.433 1.803 0.201
C -2.110 -0.312 -1.231
H -2.006 -2.571 -0.260
C 3.870 1.772 -0.348
H -1.683 -0.702 -2.151
O -1.142 -2.192 -0.043
F 4.037 2.701 0.600
H 3.292 -0.813 -0.895
C -1.534 -0.779 2.342

Structure: CO[C@@](O)(C[N+](=O)[O-])c1ccc(C(F)(F)F)cc1

27
C9H10N2O6
H -3.284 -0.352 -0.184
O -2.236 3.366 0.960
O 3.656 -2.454 -2.612
C 2.186 -1.659 -1.024
H -1.995 -1.532 0.145
C 0.708 -0.902 0.682
H 0.326 -0.954 1.692
H 0.251 1.633 1.912
H 2.188 -2.450 0.963
O -1.293 3.138 2.896
H 0.161 0.751 -2.224
C 1.644 -0.774 -1.941
N -1.371 2.911 1.707
H 0.280 2.677 0.455
C 0.140 -0.003 -0.221
O 3.731 -3.323 -0.629
C -0.968 0.922 0.258
O -1.831 0.279 1.160
C 0.612 0.060 -1.529
C -0.328 2.037 1.091
H 2.026 -0.749 -2.949
O -1.631 1.418 -0.859
H -3.208 -1.170 1.394
C 1.738 -1.742 0.285
N 3.275 -2.547 -1.455
C -2.623 -0.753 0.581
H -2.155 2.173 -0.555

Structure: CO[C@@](O)(C[N+](=O)[O-])c1ccc([N+](=O)[O-])cc1

22
C5H12O4Si
H -1.143 1.696 -1.119
H 1.570 1.337 -2.282
H 0.289 2.325 1.439
H -0.168 0.761 -3.826
H 0.911 2.463 -0.222
H 2.012 2.043 1.099
C -0.888 0.637 -1.197
O 0.730 -2.919 1.610
H -1.325 0.185 1.924
O -0.518 -1.397 2.663
C -0.460 -1.387 0.253
C -0.508 0.140 0.192
H 0.254 -1.778 -0.466
H 0.927 -0.958 -2.570
O -1.453 0.652 1.085
H -1.450 -1.780 0.015
Si 0.431 0.432 -2.517
C 1.001 1.922 0.722
H 0.881 -3.168 2.531
O 0.812 0.527 0.546
H -1.806 0.134 -1.509
C -0.099 -1.867 1.631

Structure: CO[C@@](O)(C[SiH3])CC(=O)O

20
C4H9F3O3Si
C -1.857 0.017 -1.856
H 1.270 -0.297 3.638
H -0.408 0.863 1.546
F -3.175 0.017 -1.982
O -0.095 -1.820 -0.304
H 1.448 1.731 0.290
H -1.046 -0.744 1.810
C -0.232 -0.472 -0.113
O -1.560 -0.020 -0.551
H 0.062 -1.976 -1.240
H 2.535 -0.024 1.619
C 0.908 1.556 -0.640
F -1.379 -1.026 -2.550
Si 1.380 -0.713 2.226
F -1.400 1.117 -2.465
H 1.579 -2.168 2.159
H 1.495 1.923 -1.473
H -0.050 2.071 -0.620
C -0.214 -0.194 1.370
O 0.741 0.158 -0.865

Structure: CO[C@@](O)(C[SiH3])OC(F)(F)F